**Geometry (calculated, gas phase, Å, at the energy minimum)**

34
C12H16N6
H -3.2957 0.0689 -2.1114
C 0.5844 0.5597 1.3774
N 3.1430 -0.1519 -0.7218
N 1.2151 0.9860 -1.5510
C 3.4960 -0.3449 -1.9749
H -1.5587 0.8864 2.7947
C -0.7086 1.2101 3.3826
C -0.5546 -0.2041 0.8553
H -2.9473 -2.4559 0.5999
H -1.0818 -0.4291 -3.2104
H -0.7380 0.7136 4.3523
H -1.3862 -2.1521 -3.0038
C 2.7229 0.1346 -3.0342
H -0.7783 2.2890 3.5457
H -0.6458 0.6464 -1.0556
N 1.6746 0.8519 0.7411
C -2.7971 -0.8901 -1.9516
N 1.5914 0.7821 -2.8100
H -2.4199 -1.1895 -4.0657
H -3.5806 -1.6453 -1.8974
C -1.2686 -1.2383 1.4320
N 0.5328 0.8936 2.6988
C -1.8662 -1.1821 -3.1280
C -2.0826 -0.8747 -0.6423
H 4.4130 -0.8931 -2.1543
C -2.2278 -1.6633 0.4834
H 2.5975 0.9524 2.9698
H 1.6125 1.4286 4.3765
C 1.9861 0.5265 -0.5464
H 3.0023 -0.0060 -4.0676
H 1.8251 2.5375 3.0039
H -1.0993 -1.6404 2.4162
C 1.7128 1.4898 3.2946
N -1.0723 0.0037 -0.3981
SMILES: CCc1ccc(/C(=N\c2nccnn2)N(C)C)[nH]1

37
C14H18O4S
C 1.8523 -0.2339 2.7852
H 2.6180 0.6247 -1.7773
C -0.7348 0.9884 -1.6791
C 1.5887 0.4572 -1.4865
H 1.2630 -2.6563 3.7543
C -3.2778 -1.5944 -1.0897
H 1.1585 4.4684 -3.1042
H -4.3035 -1.7484 -0.7607
H -2.6506 -2.4442 -0.8329
C -1.0227 0.0136 -0.7328
H 2.2821 0.4987 2.1052
H -0.1046 0.4860 2.0793
H 1.8673 2.1106 -3.5189
C 0.9279 3.6856 -2.3832
C -0.0133 -0.7524 -0.1450
H 1.4114 -3.3496 2.1205
H 1.6798 3.7130 -1.5951
O -2.6637 -0.5104 1.1900
C 0.3113 -0.2586 2.7533
H -1.5480 1.5759 -2.0859
H 0.1573 2.3126 -3.8533
H -0.1018 -0.0718 3.7418
O 2.2937 -1.5223 2.3547
O -3.4403 0.9610 -0.6605
C -0.0252 -1.6860 2.3107
O -0.7099 -2.9293 0.4073
C -0.3046 -1.8671 0.8295
H -0.8942 -2.0940 2.8232
C 1.2574 -2.4321 2.6822
S -2.7009 -0.1808 -0.2090
C 1.3026 -0.5128 -0.5303
H -3.2455 -1.3762 -2.1537
H 2.2234 -0.0385 3.7939
H 2.1003 -1.0822 -0.0722
C 0.5823 1.2207 -2.0738
C 0.9015 2.3137 -3.0555
H -0.0374 3.9112 -1.9313
SMILES: CCc1ccc(C(=O)[C@@H]2CCOC2)c(S(C)(=O)=O)c1